Calculated reaction thermochemistry (gas phase, 298.15 K, ±0.04 eV)

reaction: type, ΔH (eV)
CC(=O)CNC(=O)OCCc1ccccc1 + C -> CC=O + CCNC(=O)OCCc1ccccc1: exchange of groups with methane, 0.427